## Geometry (calculated, isolated molecules, Å, at the energy minimum)

26
C7H17NO
O 2.8540 0.0188 0.6475
C 3.7779 0.4539 1.6162
H 3.7800 1.5450 1.6978
H -1.6412 0.4255 -1.7494
H -4.0098 0.0954 -1.1073
C 1.5359 0.4072 0.9744
N 1.0095 0.6217 -1.3616
H -0.8892 1.3692 0.3919
H -3.5235 -0.1730 0.5667
C -1.8559 -1.6050 -1.1012
H 1.2375 -0.0435 1.9289
H 1.4795 1.4987 1.0686
H 0.5038 0.2449 -2.1524
H -0.9052 -1.9406 -1.5144
H -3.2820 1.4083 -0.1775
H 3.5465 0.0304 2.5986
H 1.9928 0.4470 -1.5278
C -3.2520 0.3344 -0.3612
C -1.8678 -0.1068 -0.8209
C -0.8270 0.2902 0.2249
H -1.0818 -0.2026 1.1695
H -2.0347 -2.1651 -0.1809
H 4.7621 0.1159 1.3047
C 0.6123 -0.0538 -0.1291
H -2.6392 -1.8718 -1.8104
H 0.7175 -1.1444 -0.1954

Structure: COC[C@H](N)CC(C)C

21
C5H12N2O2
O 1.3627 -1.5247 0.1976
C 0.2475 -0.7175 0.5095
N 0.3977 0.2673 -1.6956
N -0.6448 2.4989 -0.2008
H -0.4110 -1.2276 1.2215
O -2.2702 1.8954 1.2593
H 2.9875 -2.4008 1.0197
H 2.5123 -0.8715 1.7928
C -1.7711 0.3676 -0.5182
H 1.5675 -2.3477 2.0874
H -0.4261 3.2995 0.3649
C 2.1442 -1.7963 1.3396
H 1.2784 -0.2316 -1.7305
H -0.8050 -1.4132 -1.1837
H 0.5809 0.2233 0.9636
C -1.5870 1.6486 0.2815
C -0.4999 -0.4428 -0.7774
H -2.2226 0.6265 -1.4786
H 0.0133 0.2549 -2.6318
H 0.0349 2.1290 -0.8516
H -2.4891 -0.2374 0.0309

Structure: COC[C@H](N)CC(N)=O

24
C6H14N2O2
H 2.4274 0.5804 0.2070
H -0.1549 -0.8875 -0.4259
H 0.9560 -0.1570 -1.6018
H 0.6233 2.1022 -0.5446
C 0.5859 1.6323 0.4358
H 1.7977 0.1944 2.4466
C 0.8923 -0.6236 -0.6130
H -3.6345 0.4713 -0.4944
N 1.2448 -0.2994 1.7578
C -3.1572 1.0750 0.2720
N -0.8070 1.4138 0.7554
H -3.1499 0.5359 1.2170
C -1.7742 1.4532 -0.1996
H 1.9183 -3.6186 -1.3743
O -1.5597 1.8068 -1.3475
H -3.7396 1.9867 0.3936
H 1.6145 -1.2404 1.7049
H 1.0170 2.3220 1.1639
C 1.2623 -2.7591 -1.4761
C 1.3859 0.3353 0.4469
O 1.6964 -1.7842 -0.5557
H 0.2321 -3.0635 -1.2695
H 1.3162 -2.3828 -2.5016
H -0.9933 0.9066 1.6029

Structure: COC[C@H](N)CNC(C)=O

21
C5H13NO2
H 0.9291 -1.8355 3.9043
H 0.2321 2.3122 0.2879
H 0.2613 -1.8379 0.3830
H -1.4912 1.5761 -3.1469
H 0.4054 1.5375 1.7188
O 0.2104 1.3683 -1.9842
H 0.0069 2.3153 -3.7557
H -0.2125 0.5540 -3.8409
H -0.7223 -1.8832 3.2467
H -1.0729 -0.9006 1.1060
O 0.7073 -0.8661 2.1465
C 0.4010 0.2972 0.1125
H 0.5508 -2.8951 2.5288
N -0.0432 1.4934 0.8136
H 0.0040 -0.6730 -1.7717
C 0.0083 -0.9162 0.9219
C -0.2527 0.2568 -1.2487
H -1.3426 0.3086 -1.1356
H 1.4878 0.2642 -0.0363
C 0.3416 -1.9275 2.9957
C -0.4087 1.4514 -3.2457

Structure: COCC(N)COC

19
C4H10BrNO2S
H 1.4993 2.5967 1.0614
H 1.2400 2.5827 -0.6980
C 0.6339 0.7554 0.3199
H -1.9964 -2.0855 -0.0814
H -1.3084 0.4662 -0.6341
H -0.5430 -2.0734 0.9733
H -0.6995 0.8012 1.8567
O -0.7178 -1.6419 -2.4890
C -0.2513 0.2827 -0.8243
H 0.0129 0.7765 -1.7609
H -0.7810 -3.3842 -0.2364
H 0.8037 0.3823 2.3203
N 0.1168 0.2624 1.5880
C -0.9421 -2.3346 -0.0012
Br -0.8210 3.2449 0.5100
O 1.3414 -1.7611 -1.1033
C 0.8448 2.2630 0.2619
H 1.6207 0.3091 0.1705
S -0.0530 -1.4425 -1.2335

Structure: CS(=O)(=O)C[C@H](N)CBr

23
C5H12N2O3S
H -1.2732 0.9714 2.3151
O -1.0579 0.3336 -1.8518
O -1.2786 -1.6482 2.3221
C -1.5324 -0.9067 1.3830
N 1.2540 -0.0430 2.2151
H 0.8980 0.6075 -3.8210
C 0.4834 0.5860 1.1486
H 0.6264 -1.1081 -0.2312
H -2.4992 -2.2795 0.2592
H -2.2315 -0.7597 -0.5383
H 1.2033 -0.9245 -2.9588
C 0.9314 -0.0623 -0.1661
C 1.2951 0.1572 -2.9143
H 0.7642 -0.8719 2.5372
H 1.3044 0.5823 3.0081
N -2.2466 -1.3084 0.3063
S 0.2926 0.7737 -1.5998
O 0.5481 2.1771 -1.4526
H -1.5495 1.0964 0.5729
H 2.0169 -0.0012 -0.2258
H 0.7690 1.6366 1.0977
C -1.0417 0.5256 1.3489
H 2.3238 0.4662 -2.7542

Structure: CS(=O)(=O)C[C@H](N)CC(N)=O